Distorted molecules: calculated positions (Å), relaxed positions (Å), forces (eV/Å, ±0.009) and work on the way back, half of force times distance (eV); atoms in the order of the SMILES, hydrogens last

# CN(C)C=C=CCCC(=O)O

{"atoms": ["C", "N", "C", "C", "C", "C", "C", "C", "C", "O", "O", "H", "H", "H", "H", "H", "H", "H", "H", "H", "H", "H", "H", "H"],
 "positions": [[1.135, 1.713, 2.478], [0.37, 0.985, 1.453], [-0.954, 1.471, 1.328], [1.065, 0.728, 0.253], [0.56, 0.672, -0.878], [0.078, 0.451, -2.099], [-0.515, -0.901, -2.537], [-0.077, -2.034, -1.628], [-0.707, -1.925, -0.274], [-1.776, -1.527, -0.067], [0.063, -2.531, 0.694], [0.605, 1.696, 3.393], [1.225, 2.78, 2.154], [2.09, 1.287, 2.617], [-1.52, 1.494, 2.257], [-1.006, 2.449, 0.801], [-1.523, 0.767, 0.691], [2.145, 0.562, 0.421], [-0.023, 1.248, -2.804], [-1.556, -0.885, -2.631], [-0.08, -1.044, -3.564], [-0.357, -2.991, -2.088], [1.035, -2.048, -1.523], [-0.433, -2.444, 1.495]],
 "relaxed_positions": [[1.119, 1.729, 2.463], [0.373, 0.96, 1.483], [-0.981, 1.449, 1.297], [1.081, 0.733, 0.299], [0.571, 0.684, -0.915], [0.048, 0.457, -2.095], [-0.455, -0.892, -2.549], [-0.034, -2.03, -1.636], [-0.695, -1.965, -0.287], [-1.79, -1.515, -0.067], [0.064, -2.523, 0.675], [0.596, 1.694, 3.418], [1.236, 2.778, 2.168], [2.107, 1.292, 2.596], [-1.474, 1.497, 2.266], [-0.988, 2.448, 0.842], [-1.534, 0.768, 0.656], [2.144, 0.571, 0.437], [-0.052, 1.271, -2.806], [-1.546, -0.862, -2.616], [-0.082, -1.086, -3.555], [-0.324, -2.987, -2.074], [1.045, -2.047, -1.498], [-0.429, -2.42, 1.499]],
 "forces": [[-0.853, 1.128, -1.998], [1.147, -0.33, 1.165], [-1.595, -0.227, -1.561], [2.577, 0.461, 5.659], [-2.42, -0.518, -6.45], [-0.551, -0.661, 1.453], [2.949, 0.532, -0.735], [1.254, 0.081, -0.457], [3.411, -2.502, -0.361], [-3.515, 1.641, 0.87], [0.234, 0.404, -1.299], [-0.582, -0.122, 0.92], [0.213, -0.522, 0.384], [1.094, -0.477, 0.046], [0.477, 0.193, 0.225], [0.034, -0.146, 0.435], [0.263, 0.358, 0.187], [-0.625, 0.018, -0.165], [0.081, 0.447, -0.302], [-1.61, 0.275, -0.059], [-0.531, -0.236, 0.805], [-0.076, 0.11, 0.359], [-0.894, 0.022, -0.044], [-0.482, 0.07, 0.926]],
 "work": [[0.031], [0.023], [0.048], [0.152], [0.103], [0.009], [0.095], [0.029], [0.073], [0.034], [0.014], [0.014], [0.004], [0.008], [0.012], [0.009], [-0.005], [-0.001], [0.004], [-0.005], [0.009], [0.001], [-0.005], [0.002]]}

Sum of the work: 0.661 eV. Energy above the relaxed shape: 0.639 eV

# CCCc1cccc(CF)c1

{"atoms": ["C", "C", "C", "C", "C", "C", "C", "C", "C", "F", "C", "H", "H", "H", "H", "H", "H", "H", "H", "H", "H", "H", "H", "H"],
 "positions": [[2.197, -0.385, 3.219], [1.031, -0.401, 2.106], [1.055, 0.708, 0.947], [0.082, 0.578, -0.077], [-1.095, 1.286, 0.176], [-2.087, 1.35, -0.753], [-2.117, 0.484, -1.875], [-0.976, -0.253, -1.981], [-0.961, -1.188, -3.128], [0.117, -2.137, -3.196], [0.032, -0.308, -1.004], [1.992, -1.031, 3.98], [3.027, -0.539, 2.707], [2.145, 0.605, 3.548], [0.066, -0.066, 2.58], [0.903, -1.327, 1.795], [1.198, 1.552, 1.399], [2.072, 0.334, 0.525], [-1.072, 1.994, 1.043], [-3.072, 1.953, -0.662], [-2.919, 0.319, -2.527], [-1.182, -0.91, -4.211], [-1.829, -2.016, -3.149], [0.967, -0.906, -1.172]],
 "relaxed_positions": [[2.141, -0.322, 3.104], [0.986, -0.371, 2.116], [1.17, 0.625, 0.971], [0.035, 0.585, -0.014], [-1.086, 1.393, 0.158], [-2.152, 1.324, -0.735], [-2.103, 0.447, -1.809], [-0.988, -0.37, -1.991], [-0.961, -1.307, -3.165], [0.213, -2.037, -3.199], [0.07, -0.297, -1.096], [2.0, -1.03, 3.919], [3.084, -0.561, 2.611], [2.239, 0.674, 3.537], [0.045, -0.154, 2.626], [0.889, -1.375, 1.7], [1.259, 1.633, 1.385], [2.108, 0.408, 0.456], [-1.124, 2.084, 0.99], [-3.014, 1.96, -0.596], [-2.93, 0.398, -2.507], [-1.032, -0.756, -4.103], [-1.786, -2.018, -3.111], [0.937, -0.927, -1.246]],
 "forces": [[-4.845, 2.266, -2.641], [-1.429, 5.172, 2.923], [5.491, -8.0, -0.784], [-2.76, 2.887, 4.343], [0.091, 2.709, 0.65], [-4.214, 0.371, -0.904], [2.031, 1.065, 2.339], [0.302, -2.109, -1.148], [-1.976, -4.883, -2.68], [-0.053, 1.535, 0.321], [2.249, -3.291, -5.162], [-0.411, -1.858, 1.817], [4.088, -0.929, -1.729], [0.464, 1.463, 0.97], [0.683, -0.929, 0.284], [-0.609, -4.136, -2.012], [0.425, 5.156, 2.139], [-1.112, 1.41, 0.022], [-0.337, -0.721, -0.845], [2.01, -0.722, 0.465], [-0.994, 0.35, -0.813], [1.097, 0.981, 1.49], [1.063, 1.965, 1.092], [-1.256, 0.247, -0.135]],
 "work": [[0.359], [0.124], [0.638], [0.212], [0.139], [0.124], [0.072], [0.127], [0.34], [0.074], [0.262], [-0.058], [0.21], [0.067], [0.04], [0.199], [0.207], [0.031], [-0.001], [0.071], [0.011], [0.238], [0.042], [0.021]]}

Sum of the work: 3.550 eV. Energy above the relaxed shape: 3.508 eV

# F/C=C\C1CCC1

{"atoms": ["F", "C", "C", "C", "C", "C", "C", "H", "H", "H", "H", "H", "H", "H", "H", "H"],
 "positions": [[3.002, -0.921, -0.444], [1.901, -1.563, -0.813], [0.684, -1.153, -0.778], [0.308, 0.028, -0.007], [-0.744, 1.135, -0.645], [-1.284, 1.412, 0.739], [-0.774, -0.068, 1.105], [2.172, -2.468, -1.469], [-0.147, -1.713, -1.036], [1.107, 0.506, 0.407], [-1.43, 0.354, -1.346], [-0.374, 1.908, -1.32], [-2.386, 1.242, 0.764], [-0.79, 2.193, 1.072], [-1.338, -0.987, 0.857], [-0.392, -0.195, 2.217]],
 "relaxed_positions": [[3.021, -0.881, -0.409], [1.961, -1.584, -0.85], [0.716, -1.172, -0.654], [0.309, 0.069, 0.049], [-0.671, 1.037, -0.662], [-1.334, 1.3, 0.707], [-0.733, -0.036, 1.193], [2.254, -2.487, -1.361], [-0.063, -1.814, -1.051], [1.186, 0.615, 0.395], [-1.339, 0.483, -1.323], [-0.244, 1.877, -1.205], [-2.415, 1.413, 0.737], [-0.873, 2.147, 1.211], [-1.417, -0.864, 1.008], [-0.359, -0.101, 2.212]],
 "forces": [[-0.078, 0.581, 0.582], [2.657, -3.75, -3.387], [-1.237, 2.424, 2.19], [-3.075, 1.598, -0.756], [0.251, -3.933, -2.778], [-4.053, -7.224, -2.736], [2.131, 0.166, 2.493], [-0.282, 1.242, 1.428], [-0.958, -1.505, -1.111], [2.395, 1.448, 0.805], [1.268, 2.383, 1.894], [-0.005, 0.06, 0.274], [0.645, 1.822, 0.363], [1.77, 3.523, 2.698], [-0.849, 1.1, 0.235], [-0.577, 0.066, -2.193]],
 "work": [[0.021], [0.182], [0.093], [0.01], [0.225], [0.55], [0.156], [0.054], [0.044], [0.169], [0.233], [0.015], [0.142], [0.033], [0.119], [-0.001]]}

Sum of the work: 2.044 eV. Energy above the relaxed shape: 2.112 eV

# COC[C@@H](O)CC(=O)CCC(=O)O

{"atoms": ["C", "O", "C", "C", "O", "C", "C", "O", "C", "C", "C", "O", "O", "H", "H", "H", "H", "H", "H", "H", "H", "H", "H", "H", "H", "H", "H"],
 "positions": [[1.122, 2.254, 2.497], [0.397, 2.503, 1.309], [-0.473, 1.353, 0.97], [-0.953, 1.715, -0.417], [0.104, 1.917, -1.321], [-1.855, 0.575, -0.961], [-1.229, -0.807, -0.813], [-1.661, -1.571, 0.068], [-0.09, -1.187, -1.736], [0.46, -2.531, -1.327], [1.167, -2.497, 0.002], [1.521, -1.49, 0.517], [1.413, -3.707, 0.47], [0.433, 2.099, 3.349], [1.765, 3.135, 2.722], [1.709, 1.398, 2.385], [-1.283, 1.259, 1.656], [0.137, 0.472, 0.906], [-1.542, 2.58, -0.34], [0.727, 2.452, -0.85], [-2.026, 0.786, -2.028], [-2.822, 0.607, -0.45], [-0.528, -1.202, -2.747], [0.63, -0.389, -1.723], [-0.232, -3.303, -1.366], [1.257, -2.826, -2.074], [1.809, -3.594, 1.307]],
 "relaxed_positions": [[1.106, 2.254, 2.504], [0.377, 2.503, 1.321], [-0.433, 1.399, 0.964], [-0.967, 1.696, -0.42], [0.111, 1.901, -1.318], [-1.848, 0.576, -0.968], [-1.241, -0.802, -0.808], [-1.65, -1.568, 0.041], [-0.111, -1.186, -1.733], [0.491, -2.525, -1.367], [1.167, -2.486, -0.026], [1.511, -1.491, 0.56], [1.392, -3.722, 0.456], [0.433, 2.097, 3.351], [1.724, 3.127, 2.693], [1.742, 1.372, 2.391], [-1.256, 1.272, 1.677], [0.169, 0.484, 0.953], [-1.574, 2.605, -0.367], [0.74, 2.456, -0.847], [-2.025, 0.789, -2.022], [-2.799, 0.575, -0.438], [-0.507, -1.206, -2.752], [0.627, -0.385, -1.71], [-0.261, -3.312, -1.344], [1.246, -2.822, -2.097], [1.835, -3.605, 1.306]],
 "forces": [[-0.896, 1.725, 0.649], [-0.827, -0.994, 0.053], [1.778, 2.154, -0.939], [-0.321, -2.161, -0.105], [-0.285, -0.431, -0.242], [0.219, 0.341, -0.473], [-1.142, -0.453, 1.599], [0.922, 1.055, -1.579], [-1.207, -0.381, 0.279], [2.561, 0.732, -1.283], [-0.931, -0.228, -1.766], [0.625, 1.385, 1.212], [-0.649, -0.995, -0.947], [0.244, 0.104, -0.257], [-0.51, -0.608, -0.295], [1.112, -1.423, -0.121], [-0.552, -0.102, 0.642], [0.312, -0.589, 0.309], [-0.888, 1.382, 0.013], [0.651, 0.484, 0.349], [0.054, -0.044, 0.26], [0.274, -0.194, -0.009], [0.269, -0.125, 0.213], [0.403, 0.272, 0.034], [-1.418, -1.253, 0.119], [-0.656, 0.242, 0.722], [0.859, 0.102, 1.562]],
 "work": [[0.009], [0.009], [0.088], [0.023], [0.002], [0.003], [0.01], [0.028], [0.013], [0.068], [0.023], [0.022], [0.021], [0.0], [0.017], [0.036], [-0.001], [0.009], [0.031], [0.006], [0.001], [0.006], [0.003], [0.0], [0.028], [-0.004], [0.01]]}

Sum of the work: 0.459 eV. Energy above the relaxed shape: 0.462 eV

# CC(=O)/C=C\C=C\NC(C)=O

{"atoms": ["C", "C", "O", "C", "C", "C", "C", "N", "C", "C", "O", "H", "H", "H", "H", "H", "H", "H", "H", "H", "H", "H"],
 "positions": [[4.482, 0.032, -1.294], [3.081, 0.053, -0.92], [2.188, -0.089, -1.909], [2.629, 0.206, 0.409], [1.373, 0.202, 0.906], [0.143, 0.039, 0.174], [-1.033, 0.048, 0.827], [-2.254, -0.108, 0.199], [-3.449, -0.084, 0.884], [-4.677, -0.223, 0.023], [-3.499, 0.062, 2.087], [4.936, 0.959, -0.943], [4.957, -0.785, -0.749], [4.651, -0.085, -2.359], [3.451, 0.332, 1.103], [1.265, 0.329, 1.978], [0.194, -0.088, -0.898], [-1.112, 0.177, 1.897], [-2.269, -0.234, -0.798], [-5.07, 0.771, -0.185], [-5.428, -0.776, 0.577], [-4.473, -0.722, -0.922]],
 "relaxed_positions": [[4.482, 0.032, -1.294], [3.0, 0.04, -1.01], [2.188, -0.089, -1.909], [2.629, 0.206, 0.409], [1.373, 0.202, 0.906], [0.143, 0.039, 0.174], [-1.033, 0.048, 0.827], [-2.254, -0.108, 0.199], [-3.449, -0.084, 0.884], [-4.677, -0.223, 0.023], [-3.499, 0.062, 2.087], [4.936, 0.959, -0.943], [4.957, -0.785, -0.749], [4.651, -0.085, -2.359], [3.451, 0.332, 1.103], [1.265, 0.329, 1.978], [0.194, -0.088, -0.898], [-1.112, 0.177, 1.897], [-2.269, -0.234, -0.798], [-5.07, 0.771, -0.185], [-5.428, -0.776, 0.577], [-4.473, -0.722, -0.922]],
 "forces": [[1.332, 0.071, 0.473], [-5.379, -0.848, -5.782], [3.311, 0.53, 3.661], [0.781, 0.201, 1.414], [-0.396, -0.053, -0.179], [0.163, 0.012, -0.012], [-0.09, 0.004, 0.02], [0.096, 0.016, 0.039], [-0.066, -0.006, 0.038], [0.009, -0.007, -0.006], [0.022, -0.005, -0.033], [0.262, 0.004, -0.02], [0.252, 0.017, -0.03], [-0.286, 0.006, 0.074], [-0.112, 0.042, 0.35], [0.046, 0.007, -0.021], [0.067, -0.001, -0.009], [-0.016, 0.001, 0.019], [0.006, -0.002, -0.003], [-0.002, 0.007, -0.001], [0.001, 0.003, 0.0], [-0.002, 0.003, 0.005]],
 "work": [[0.0], [0.484], [0.0], [0.0], [0.0], [0.0], [0.0], [0.0], [0.0], [0.0], [0.0], [0.0], [0.0], [0.0], [0.0], [0.0], [0.0], [0.0], [0.0], [0.0], [0.0], [0.0]]}

Sum of the work: 0.484 eV. Energy above the relaxed shape: 0.527 eV